## Calculated isomers (isolated molecules, 298.15 K)

### C15H27NOS (±0.012 eV)

isomer,ΔH relative to the lowest isomer listed (eV)
CN([C@@H]1CC[C@@H]2OCCC[C@H]2C1)[C@@H]1CCCCS1,0.000
CN([C@@H]1CC[C@@H]2OCCC[C@@H]2C1)[C@@H]1CCCCS1,0.127
CN([C@@H]1CC[C@@H]2OCCC[C@H]2C1)[C@H]1CCCCS1,0.149
CN([C@@H]1CC[C@@H]2OCCC[C@@H]2C1)[C@H]1CCCCS1,0.165

### C4H8N2O2 (±0.008 eV)

isomer,ΔH relative to the lowest isomer listed (eV)
C/N=N/CC(=O)OC,0.000
C/N=N\CC(=O)OC,0.394

### C5H7ClO2 (±0.016 eV)

isomer,ΔH relative to the lowest isomer listed (eV)
C[C@@H]1C[C@@H](Cl)C(=O)O1,0.000
C/C(=C/Cl)CC(=O)O,0.187
CCC(=O)/C=C(\O)Cl,0.404
O=C(O)C[C@@H]1C[C@@H]1Cl,0.632
COC(=O)/C=C/CCl,0.720
O=CCC(=O)CCCl,0.753
O=CCC(Cl)CC=O,0.904
COC(=O)[C@@H]1C[C@H]1Cl,1.001
O=C[C@@H]1C[C@H](Cl)CO1,1.045
O=C(/C=C/CCl)CO,1.099
O=C[C@@H](Cl)/C=C\CO,1.516
O=CC[C@@H](Cl)[C@@H]1CO1,1.867

### C11H21FN2O (±0.011 eV)

isomer,ΔH relative to the lowest isomer listed (eV)
CC[C@@]12N[C@@H](C)N[C@@H](C(C)C)[C@@H]1[C@@H](F)O2,0.000
CC[C@@]12N[C@@H](C)N[C@@H](C(C)C)[C@@H]1[C@H](F)O2,0.060
CC[C@@]12N[C@H](C)N[C@@H](C(C)C)[C@@H]1[C@@H](F)O2,0.174
CC[C@@]12N[C@H](C)N[C@@H](C(C)C)[C@H]1[C@H](F)O2,1.194

### C9H11NO2 (±0.01 eV)

isomer,ΔH relative to the lowest isomer listed (eV)
C#CC/C=N/C(=O)CCC(C)=O,0.000
C#CC/C=N\C(=O)CCC(C)=O,0.001

### C7H8ClF3O (±0.02 eV)

isomer,ΔH relative to the lowest isomer listed (eV)
O=C1CC[C@@H](C(F)(F)F)C[C@@H]1Cl,0.000
O=C1CC[C@@H](Cl)C[C@@H]1C(F)(F)F,0.029
C=CO[C@@H](/C=C/C(F)(F)F)CCl,1.867
C=C(CO/C=C/CCl)C(F)(F)F,1.924
C=CO[C@@H](/C=C/CCl)C(F)(F)F,1.939

### C11H16O2 (±0.02 eV)

isomer,ΔH relative to the lowest isomer listed (eV)
CC(=O)O[C@H]1C=C[C@H](C(C)C)C=C1,0.000
CCC[C@@H](O)c1ccc(OC)cc1,0.027
COCc1cccc(CCCO)c1,0.291
CC(C)C[C@@H](CC=O)c1ccco1,0.392
C=CCC(=O)/C=C\[C@@H](O)C1CCC1,1.739

### C11H23N3O (±0.011 eV)

isomer,ΔH relative to the lowest isomer listed (eV)
O[C@@H]([C@H]1CCCCN1)N1CCCCNC1,0.000
O[C@@H]([C@@H]1CCCCN1)N1CCCCNC1,0.142